Computed vibrations of C#CC[C@@H]1CC[C@H](c2ccc(C)cc2)C1, C15H18 (gas phase, harmonic)

Frequencies (harmonic, cm-1): 7, 19, 37, 59, 80, 117, 145, 185, 232, 271, 306, 341, 348, 369, 387, 415, 504, 535, 559, 595, 624, 639, 651, 653, 732, 760, 797, 829, 843, 852, 863, 892, 913, 936, 959, 974, 985, 986, 1007, 1026, 1040, 1065, 1075, 1098, 1111, 1129, 1184, 1202, 1205, 1232, 1242, 1250, 1262, 1274, 1296, 1318, 1333, 1338, 1344, 1346, 1357, 1390, 1397, 1417, 1448, 1480, 1490, 1495, 1495, 1503, 1513, 1556, 1622, 1666, 2172, 3014, 3034, 3037, 3039, 3045, 3048, 3057, 3079, 3094, 3096, 3102, 3110, 3125, 3162, 3163, 3178, 3181, 3463
Zero-point energy: 179.8 kcal/mol
Entropy at 298.15 K (vibrations below 60 cm^-1 counted as 60): 508.1 J/(mol K)
Rotational constants (GHz): 1.399, 0.286, 0.258